## Computed geometry and vibrations (isolated molecules, Å, at the energy minimum)

### CC[C@@H](Cl)CO, C4H9ClO

15
CC[C@@H](Cl)CO C4H9ClO
C -0.1295 -1.7300 1.2810
C -0.5172 -0.8418 0.1098
C 0.2561 0.4597 0.0471
Cl 2.0129 0.1335 -0.2095
C -0.2155 1.3609 -1.0757
O 0.4436 2.6045 -1.1022
H 0.9097 -2.0427 1.2059
H -0.2547 -1.1999 2.2253
H -0.7524 -2.6221 1.3110
H -1.5753 -0.5760 0.1839
H -0.3868 -1.3745 -0.8340
H 0.2081 0.9943 0.9945
H -0.1109 0.8296 -2.0268
H -1.2724 1.5772 -0.9185
H 1.3842 2.4274 -1.1918

Vibrational wavenumbers, cm⁻¹: 98, 139, 190, 224, 257, 371, 384, 426, 504, 632, 797, 930, 960, 1033, 1075, 1110, 1134, 1155, 1214, 1273, 1292, 1332, 1390, 1400, 1422, 1436, 1483, 1504, 1507, 1515, 3017, 3030, 3044, 3075, 3089, 3103, 3119, 3134, 3809
Zero-point energy: 339 kJ/mol
Entropy at 298.15 K (vibrations below 60 cm^-1 counted as 60): 355.2 J/(mol K)
Rotational constants (GHz): 4.038, 1.932, 1.404

### CCC(Cl)Cl, C3H6Cl2

11
CCC(Cl)Cl C3H6Cl2
C 0.9058 -0.9857 0.1433
C 0.3586 0.3369 -0.3712
C -1.0753 0.5735 0.0493
Cl -1.2202 0.7025 1.8166
Cl -1.7129 2.0463 -0.7123
H 0.9549 -0.9954 1.2298
H 1.9077 -1.1545 -0.2460
H 0.2782 -1.8180 -0.1760
H 0.9597 1.1759 -0.0212
H 0.3737 0.3562 -1.4619
H -1.7301 -0.2377 -0.2505

Vibrational wavenumbers, cm⁻¹: 116, 214, 228, 273, 386, 398, 671, 779, 823, 931, 1060, 1104, 1137, 1250, 1269, 1327, 1381, 1421, 1486, 1506, 1515, 3046, 3055, 3100, 3122, 3136, 3139
Zero-point energy: 227 kJ/mol
Entropy at 298.15 K (vibrations below 60 cm^-1 counted as 60): 332.8 J/(mol K)
Rotational constants (GHz): 3.728, 2.338, 1.513

### CC[C@@H](Cl)c1ccc([N+](=O)[O-])cc1, C9H10ClNO2

23
CC[C@@H](Cl)c1ccc([N+](=O)[O-])cc1 C9H10ClNO2
C 2.6039 -1.1108 0.0056
C 1.8956 -1.2194 -1.3381
C 1.0843 0.0296 -1.6539
Cl 0.3921 -0.1232 -3.3083
C -0.0156 0.2897 -0.6633
C -1.0778 -0.6060 -0.5257
C -2.0625 -0.3926 0.4246
C -1.9704 0.7320 1.2329
N -3.0108 0.9652 2.2424
O -2.9194 1.9728 2.9275
O -3.9034 0.1359 2.3360
C -0.9351 1.6426 1.1188
C 0.0445 1.4099 0.1609
H 3.2114 -1.9952 0.1861
H 1.8909 -1.0186 0.8237
H 3.2617 -0.2414 0.0326
H 2.6193 -1.3636 -2.1399
H 1.2279 -2.0821 -1.3501
H 1.7411 0.8960 -1.6995
H -1.1421 -1.4649 -1.1790
H -2.8913 -1.0713 0.5467
H -0.9071 2.5059 1.7643
H 0.8628 2.1094 0.0556

Vibrational wavenumbers, cm⁻¹: 29, 51, 60, 111, 139, 169, 191, 235, 276, 320, 360, 383, 416, 462, 525, 533, 630, 646, 703, 747, 774, 802, 838, 850, 869, 880, 929, 984, 998, 1034, 1051, 1102, 1115, 1134, 1138, 1199, 1229, 1256, 1272, 1326, 1345, 1363, 1379, 1387, 1419, 1451, 1495, 1507, 1514, 1535, 1587, 1651, 1657, 3040, 3054, 3090, 3102, 3119, 3129, 3187, 3196, 3235, 3236
Zero-point energy: 469 kJ/mol
Entropy at 298.15 K (vibrations below 60 cm^-1 counted as 60): 464.7 J/(mol K)
Rotational constants (GHz): 1.482, 0.338, 0.317

### CC[C@@H](Cl)c1cccs1, C7H9ClS

18
CC[C@@H](Cl)c1cccs1 C7H9ClS
C 1.5653 0.8337 -1.4009
C 1.3478 1.4262 -0.0156
C 0.8734 0.3732 0.9752
Cl 0.7960 1.1167 2.6214
C -0.4328 -0.2487 0.6266
C -0.6901 -1.5820 0.4671
C -2.0347 -1.8460 0.0883
C -2.7696 -0.7025 -0.0306
S -1.8392 0.6928 0.3148
H 1.9373 1.5927 -2.0863
H 2.2962 0.0251 -1.3674
H 0.6383 0.4321 -1.8080
H 2.2728 1.8582 0.3656
H 0.6098 2.2295 -0.0520
H 1.6133 -0.4209 1.0598
H 0.0606 -2.3432 0.6183
H -2.4353 -2.8326 -0.0828
H -3.8090 -0.6043 -0.2935

Vibrational wavenumbers, cm⁻¹: 34, 86, 131, 165, 204, 244, 294, 378, 419, 527, 586, 602, 657, 714, 760, 774, 813, 847, 873, 915, 924, 1036, 1062, 1090, 1104, 1132, 1223, 1230, 1257, 1294, 1347, 1367, 1407, 1419, 1480, 1495, 1505, 1513, 1580, 3039, 3051, 3087, 3100, 3118, 3128, 3211, 3228, 3255
Zero-point energy: 375 kJ/mol
Entropy at 298.15 K (vibrations below 60 cm^-1 counted as 60): 402.2 J/(mol K)
Rotational constants (GHz): 1.670, 0.886, 0.751